Computed bond dissociation enthalpy by substituent (gas phase, 298.15 K, machine-learned potential, ±0.03 eV):

substituent	molecule	product	bond dissociation enthalpy (eV)
phenyl	N#CC(Cc1ccccc1)C1CCC1	N#C[CH]C1CCC1 + [CH2]c1ccccc1	3.025
methylsulfonyl	CS(=O)(=O)CC(C#N)C1CCC1	[CH2]S(C)(=O)=O + N#C[CH]C1CCC1	3.602
H	CC(C#N)C1CCC1	[CH3] + N#C[CH]C1CCC1	3.540
ethyl	CCCC(C#N)C1CCC1	[CH2]CC + N#C[CH]C1CCC1	3.530
trifluoromethyl	N#CC(CC(F)(F)F)C1CCC1	N#C[CH]C1CCC1 + [CH2]C(F)(F)F	3.548